**Reaction energies, computed (gas phase, 298.15 K, from a machine-learned potential, ±3 kJ/mol)**

reaction: type; ΔH (kJ/mol)
CC(Cl)OCOCCC(=O)O + hydrogen chloride, Cl = CCOCOCCC(=O)O + chlorine, ClCl: reverse of the chlorination of a saturated carbon; 150